A relaxed molecule: computed positions (Å); atoms in the order of the SMILES, hydrogens last

21
C7H10FNO2
C 2.239 -1.362 0.291
C 1.015 -0.651 0.812
C 1.341 0.524 1.735
C 2.174 1.529 1.076
N 2.831 2.315 0.542
O 0.299 -0.180 -0.344
C -0.998 0.119 -0.155
O -1.562 0.022 0.904
C -1.638 0.617 -1.426
C -3.064 0.143 -1.541
F -3.068 -1.232 -1.728
H 2.864 -0.678 -0.279
H 1.946 -2.188 -0.351
H 2.823 -1.757 1.122
H 0.363 -1.328 1.361
H 1.869 0.150 2.613
H 0.418 0.990 2.074
H -1.051 0.306 -2.287
H -1.625 1.709 -1.386
H -3.555 0.596 -2.399
H -3.622 0.357 -0.632

Bonds of each atom but hydrogen, with their lengths:
C1: C2 1.508, H12 1.088, H13 1.086, H14 1.090
C2: C1 1.508, C3 1.529, O6 1.439, H15 1.089
C3: C2 1.529, C4 1.462, H16 1.091, H17 1.088
C4: C3 1.462, N5 1.155
N5: C4 1.155
O6: C2 1.439, C7 1.344
C7: O6 1.344, O8 1.204, C9 1.508
O8: C7 1.204
C9: C7 1.508, C10 1.507, H18 1.087, H19 1.093
C10: C9 1.507, F11 1.388, H20 1.087, H21 1.088
F11: C10 1.388

Double bond: C7=O8
Triple bond: C4#N5

C2 [C@@H]: H15, C3, O6 clockwise seen from C1

SMILES: C[C@@H](CC#N)OC(=O)CCF